**Computed reaction enthalpies from bond strengths (gas phase, 298.15 K, bond dissociation enthalpies in kJ/mol, machine-learned potential, ±3 kJ/mol)**

C#Cc1c[nH]c2cc(C(C)(C)C)ccc12 + ClCl → Cl + C#Cc1c(Cl)[nH]c2cc(C(C)(C)C)ccc12
Broken: H-C in C#Cc1c[nH]c2cc(C(C)(C)C)ccc12 502.4, Cl-Cl in ClCl 242.0
Formed: H-Cl in Cl 431.1, C-Cl in C#Cc1c(Cl)[nH]c2cc(C(C)(C)C)ccc12 427.9
ΔH = 744.4 - 859.0 = -114.6 kJ/mol